Calculated conformers (gas phase, atoms numbered as in the SMILES, hydrogens last, machine-learned potential, ±0.1 kcal/mol)

COC(=O)[C@H]1N[C@H]1C(C)C

conformer	shape	energy above the lowest (kcal/mol)
1	C1-O2-C3-O4 0°; O2-C3-C5-N6 169°; N6-C7-C8-C9 -80°	0.00
2	C1-O2-C3-O4 0°; O2-C3-C5-N6 167°; N6-C7-C8-C9 158°	0.01
3	C1-O2-C3-O4 2°; O2-C3-C5-N6 -6°; N6-C7-C8-C9 157°	2.14

COC(=O)[C@H]1N[C@H]1C(F)F

conformer	shape	energy above the lowest (kcal/mol)
1	C1-O2-C3-O4 -1°; O2-C3-C5-N6 162°; N6-C7-C8-F9 -85°	0.00
2	C1-O2-C3-O4 -1°; O2-C3-C5-N6 153°; N6-C7-C8-F9 152°	1.53
3	C1-O2-C3-O4 1°; O2-C3-C5-N6 -16°; N6-C7-C8-F9 158°	2.74
4	C1-O2-C3-O4 -1°; O2-C3-C5-N6 -173°; N6-C7-C8-F9 37°	3.95

COC(=O)[C@H]1N[C@@H]1C(F)F

conformer	shape	energy above the lowest (kcal/mol)
1	C1-O2-C3-O4 -1°; O2-C3-C5-N6 160°; N6-C7-C8-F9 91°	0.00
2	C1-O2-C3-O4 0°; O2-C3-C5-N6 159°; N6-C7-C8-F9 -40°	1.76
3	C1-O2-C3-O4 1°; O2-C3-C5-N6 -24°; N6-C7-C8-F9 88°	1.80
4	C1-O2-C3-O4 1°; O2-C3-C5-N6 -24°; N6-C7-C8-F9 -167°	2.76
5	C1-O2-C3-O4 0°; O2-C3-C5-N6 138°; N6-C7-C8-F9 -36°	3.86

COC(=O)[C@H]1N[C@H]1[C@H]1CO1

conformer	shape	energy above the lowest (kcal/mol)
1	C1-O2-C3-O4 0°; O2-C3-C5-N6 166°; N6-C7-C8-C9 121°	0.00
2	C1-O2-C3-O4 0°; O2-C3-C5-N6 169°; N6-C7-C8-C9 -69°; hydrogen bond N6-H···O10 2.30 Å	0.22
3	C1-O2-C3-O4 -5°; O2-C3-C5-N6 179°; N6-C7-C8-C9 21°	1.06
4	C1-O2-C3-O4 2°; O2-C3-C5-N6 -11°; N6-C7-C8-C9 130°	1.87

COC(=O)[C@H]1N[C@@H]1[C@H]1CO1

conformer	shape	energy above the lowest (kcal/mol)
1	C1-O2-C3-O4 -1°; O2-C3-C5-N6 160°; N6-C7-C8-C9 122°	0.00
2	C1-O2-C3-O4 2°; O2-C3-C5-N6 -24°; N6-C7-C8-C9 122°	1.96
3	C1-O2-C3-O4 -1°; O2-C3-C5-N6 158°; N6-C7-C8-C9 -178°	2.08

COC(=O)[C@H]1N[C@@H]1[C@@H]1CO1

conformer	shape	energy above the lowest (kcal/mol)
1	C1-O2-C3-O4 -1°; O2-C3-C5-N6 159°; N6-C7-C8-C9 -81°	0.00
2	C1-O2-C3-O4 -1°; O2-C3-C5-N6 158°; N6-C7-C8-C9 -67°	0.03
3	C1-O2-C3-O4 0°; O2-C3-C5-N6 139°; N6-C7-C8-C9 45°	0.59
4	C1-O2-C3-O4 -2°; O2-C3-C5-N6 -38°; N6-C7-C8-C9 45°	0.95
5	C1-O2-C3-O4 2°; O2-C3-C5-N6 -24°; N6-C7-C8-C9 -92°	1.81